**Isomers (computed, gas phase, 298.15 K, ±0.014 eV)**

C7H12FNO2

{"isomer": "CC(=O)N[C@H]1CCC[C@H](F)O1", "delta_h_relative_to_the_lowest_isomer_listed_ev": 0.000}
{"isomer": "CN[C@H]1O[C@H](F)[C@@H]2OCC[C@@H]21", "delta_h_relative_to_the_lowest_isomer_listed_ev": 1.224}
{"isomer": "COC(=O)/C=C/N(C)CCF", "delta_h_relative_to_the_lowest_isomer_listed_ev": 1.287}
{"isomer": "CN(C)C(=O)/C=C\\[C@H](O)CF", "delta_h_relative_to_the_lowest_isomer_listed_ev": 1.320}
{"isomer": "CC(=O)ON1CCC(F)CC1", "delta_h_relative_to_the_lowest_isomer_listed_ev": 1.704}
{"isomer": "COC(=O)C1CCN(F)CC1", "delta_h_relative_to_the_lowest_isomer_listed_ev": 2.241}

C11H16BF6NO2

{"isomer": "OB(O)[C@H]1C[C@H]2[C@H]1CNC[C@H](C(F)(F)F)C[C@@H]2C(F)(F)F", "delta_h_relative_to_the_lowest_isomer_listed_ev": 0.000}
{"isomer": "OB(O)[C@H]1C[C@H]2[C@@H]1CNC[C@H](C(F)(F)F)C[C@@H]2C(F)(F)F", "delta_h_relative_to_the_lowest_isomer_listed_ev": 0.083}
{"isomer": "OB(O)[C@H]1C[C@H]2[C@@H]1CNC[C@@H](C(F)(F)F)C[C@H]2C(F)(F)F", "delta_h_relative_to_the_lowest_isomer_listed_ev": 0.241}
{"isomer": "OB(O)[C@H]1C[C@H]2[C@@H]1CNC[C@H](C(F)(F)F)C[C@H]2C(F)(F)F", "delta_h_relative_to_the_lowest_isomer_listed_ev": 0.263}

C19H26N2S

{"isomer": "c1ccc(SC2(/N=N/[C@H]3CCC[C@@H]4CCC[C@@H]4C3)CC2)cc1", "delta_h_relative_to_the_lowest_isomer_listed_ev": 0.000}
{"isomer": "c1ccc(SC2(/N=N/[C@H]3CCC[C@@H]4CCC[C@H]4C3)CC2)cc1", "delta_h_relative_to_the_lowest_isomer_listed_ev": 0.011}
{"isomer": "c1ccc(SC2(/N=N/[C@H]3CCC[C@H]4CCC[C@@H]4C3)CC2)cc1", "delta_h_relative_to_the_lowest_isomer_listed_ev": 0.012}

C13H15NO2

{"isomer": "COc1ccc(/C=C/[C@H]2C[C@@H]2C(N)=O)cc1", "delta_h_relative_to_the_lowest_isomer_listed_ev": 0.000}
{"isomer": "COc1ccc(/C=C/[C@H]2C[C@H]2C(N)=O)cc1", "delta_h_relative_to_the_lowest_isomer_listed_ev": 0.024}
{"isomer": "COc1ccc(/C=C\\[C@H]2C[C@@H]2C(N)=O)cc1", "delta_h_relative_to_the_lowest_isomer_listed_ev": 0.044}
{"isomer": "COc1ccc(/C=C\\[C@H]2C[C@H]2C(N)=O)cc1", "delta_h_relative_to_the_lowest_isomer_listed_ev": 0.119}